Reaction thermochemistry, computed (isolated molecules, 298.15 K, machine-learned potential, ±0.02 eV)

| reaction | type | heat of reaction (eV) | ΔG (eV) |
| --- | --- | --- | --- |
| O=[N+]([O-])c1cocc1F + 3 hydrogen ([H][H]) → Nc1cocc1F + 2 water (O) | reduction of the nitro group with hydrogen | -4.888 | -4.754 |
| O=[N+]([O-])c1cocc1F + chlorine (ClCl) → O=[N+]([O-])c1c(F)coc1Cl + hydrogen chloride (Cl) | chlorination of the aromatic ring | -1.019 | -0.993 |
| O=[N+]([O-])c1cocc1F + nitric acid (O[N+](=O)[O-]) → O=[N+]([O-])c1occ(F)c1[N+](=O)[O-] + water (O) | nitration of the aromatic ring with nitric acid | -0.639 | -0.588 |
| O=[N+]([O-])c1cocc1F + nitric acid (O[N+](=O)[O-]) → O=[N+]([O-])c1coc([N+](=O)[O-])c1F + water (O) | nitration of the aromatic ring with nitric acid | -0.827 | -0.775 |
| O=[N+]([O-])c1cocc1F + chlorine (ClCl) → O=[N+]([O-])c1coc(Cl)c1F + hydrogen chloride (Cl) | chlorination of the aromatic ring | -1.049 | -1.033 |
| CC(O)C(O)C#N + methane (C) → 2-propanol (CC(C)O) + N#CCO | exchange of groups with methane | 0.369 | 0.257 |
| CC(O)C(O)C#N + chlorine (ClCl) → CC(O)(Cl)C(O)C#N + hydrogen chloride (Cl) | chlorination of a saturated carbon | -1.449 | -1.405 |
| CC(O)C(O)C#N → CC=C(O)C#N + water (O) | loss of water | 0.337 | -0.190 |
| CC(O)C(O)C#N + chlorine (ClCl) → N#CC(O)C(O)CCl + hydrogen chloride (Cl) | chlorination of a saturated carbon | -1.142 | -1.126 |
| CC(O)C(O)C#N → C=CC(O)C#N + water (O) | loss of water | 0.683 | 0.184 |
| CC(O)C(O)C#N + methane (C) → CC(O)C#N + ethanol (CCO) | exchange of groups with methane | 0.359 | 0.244 |
| CC(O)C(O)C#N → CC(O)C(=O)C#N + hydrogen ([H][H]) | loss of hydrogen from the alcohol | 0.942 | 0.541 |
| CC(O)C(O)C#N + water (O) → CC(O)C(O)C(N)=O | addition of water to the C≡N bond | -1.003 | -0.492 |
| CC(CCS)N(C)C + methane (C) → ethane (CC) + CN(C)CCCS | exchange of groups with methane | 0.155 | 0.110 |
| CC(CCS)N(C)C + methane (C) → CCCS + CCN(C)C | exchange of groups with methane | 0.204 | 0.077 |
| CC(CCS)N(C)C + chlorine (ClCl) → CN(C)C(CCl)CCS + hydrogen chloride (Cl) | chlorination of a saturated carbon | -1.161 | -1.138 |
| CC(CCS)N(C)C + chlorine (ClCl) → CC(CC(S)Cl)N(C)C + hydrogen chloride (Cl) | chlorination of a saturated carbon | -1.259 | -1.241 |
| COC(=O)CNCSC + chlorine (ClCl) → COC(=O)CNCSCCl + hydrogen chloride (Cl) | chlorination of a saturated carbon | -1.218 | -1.192 |
| COC(=O)CNCSC + methane (C) → CCNCSC + methyl formate (COC=O) | exchange of groups with methane | 0.439 | 0.302 |
| COC(=O)CNCSC + water (O) → methanol (CO) + CSCNCC(=O)O | hydrolysis of the C(=O)-O bond | 0.228 | 0.169 |
| COC(=O)CNCSC + methane (C) → CNCSC + methyl acetate (COC(C)=O) | exchange of groups with methane | 0.210 | 0.045 |
| COC(=O)CNCSC + chlorine (ClCl) → COC(=O)C(Cl)NCSC + hydrogen chloride (Cl) | chlorination of a saturated carbon | -1.324 | -1.329 |
| COC(=O)CNCSC + hydrogen peroxide (OO) → COC(=O)CNCS(C)=O + water (O) | oxidation of the sulfur atom with hydrogen peroxide | -2.205 | -2.143 |
| O=CCOC(=O)O + hydrogen cyanide (C#N) → N#CC(O)COC(=O)O | addition of hydrogen cyanide to the carbonyl group | -0.644 | -0.143 |
| O=CCOC(=O)O + methylamine (CN) → CN=CCOC(=O)O + water (O) | imine formation with methylamine | -0.258 | -0.224 |
| O=CCOC(=O)O + hydrogen peroxide (OO) → O=C(O)COC(=O)O + water (O) | oxidation of the C(=O)-H group with hydrogen peroxide | -3.828 | -3.774 |
| O=CCOC(=O)O + water (O) → O=C(O)OCC(O)O | hydration of the carbonyl group | -0.443 | 0.059 |
| O=CCOC(=O)O + hydroxylamine (NO) → O=C(O)OCC=NO + water (O) | oxime formation | -0.596 | -0.549 |
| O=CCOC(=O)O + methane (C) → acetaldehyde (CC=O) + COC(=O)O | exchange of groups with methane | 0.049 | -0.061 |
| O=CCOC(=O)O + water (O) → O=C(O)O + O=CCO | hydrolysis of the C(=O)-O bond | -0.001 | -0.036 |
| O=CCOC(=O)O + methylamine (CN) → CNC(=O)OCC=O + water (O) | condensation of the acid with methylamine | -0.424 | -0.415 |
| CS(=O)(=O)CSCC=O + hydrogen peroxide (OO) → CS(=O)(=O)CS(=O)CC=O + water (O) | oxidation of the sulfur atom with hydrogen peroxide | -2.091 | -2.028 |
| CS(=O)(=O)CSCC=O + methane (C) → formaldehyde (C=O) + CCSCS(C)(=O)=O | exchange of groups with methane | 0.411 | 0.344 |
| CS(=O)(=O)CSCC=O + methane (C) → acetaldehyde (CC=O) + CSCS(C)(=O)=O | exchange of groups with methane | 0.080 | -0.039 |
| CS(=O)(=O)CSCC=O + methylamine (CN) → CN=CCSCS(C)(=O)=O + water (O) | imine formation with methylamine | -0.265 | -0.208 |
| CS(=O)(=O)CSCC=O + chlorine (ClCl) → O=CCSCS(=O)(=O)CCl + hydrogen chloride (Cl) | chlorination of a saturated carbon | -1.004 | -0.962 |
| CS(=O)(=O)CSCC=O + hydroxylamine (NO) → CS(=O)(=O)CSCC=NO + water (O) | oxime formation | -0.566 | -0.495 |
| CS(=O)(=O)CSCC=O + water (O) → CS(=O)(=O)CSCC(O)O | hydration of the carbonyl group | -0.426 | 0.082 |
| CS(=O)(=O)CSCC=O + methanol (CO) → COC(O)CSCS(C)(=O)=O | addition of methanol to the carbonyl group | -0.594 | -0.038 |
| C=CC(C)CN + 1,3-butadiene (C=CC=C) → CC(CN)C1CC=CCC1 | Diels-Alder reaction with 1,3-butadiene | -1.610 | -0.960 |
| C=CC(C)CN + hydrogen chloride (Cl) → CC(Cl)C(C)CN | addition of hydrogen chloride to the C=C bond | -0.721 | -0.237 |
| C=CC(C)CN + methane (C) → C=CC(C)C + methylamine (CN) | exchange of groups with methane | 0.227 | 0.143 |
| C=CC(C)CN + hydrogen bromide (Br) → CC(CN)CCBr | addition of hydrogen bromide to the C=C bond | -0.709 | -0.237 |
| C=CC(C)CN + chlorine (ClCl) → C=CC(C)(Cl)CN + hydrogen chloride (Cl) | chlorination of a saturated carbon | -1.425 | -1.376 |
| C=CC(C)CN + chlorine (ClCl) → C=CC(C)C(N)Cl + hydrogen chloride (Cl) | chlorination of a saturated carbon | -1.576 | -1.536 |
| C=CC(C)CN + bromine (BrBr) → CC(CN)C(Br)CBr | addition of bromine to the C=C bond | -1.233 | -0.737 |
| C=CC(C)CN + hydrogen bromide (Br) → CC(Br)C(C)CN | addition of hydrogen bromide to the C=C bond | -0.836 | -0.359 |
| N=CCCC(=O)O → CCC=N + carbon dioxide (O=C=O) | loss of carbon dioxide | -0.221 | -0.676 |
| N=CCCC(=O)O + hydrogen ([H][H]) → NCCCC(=O)O | hydrogenation of the C=N bond | -0.948 | -0.560 |
| N=CCCC(=O)O + methane (C) → CCCC=N + formic acid (O=CO) | exchange of groups with methane | 0.475 | 0.383 |
| N=CCCC(=O)O + methylamine (CN) → CNC(=O)CCC=N + water (O) | condensation of the acid with methylamine | -0.317 | -0.271 |
| N=CCCC(=O)O + methanol (CO) → COC(=O)CCC=N + water (O) | esterification with methanol | -0.212 | -0.155 |
| N=CCCC(=O)O + chlorine (ClCl) → N=CC(Cl)CC(=O)O + hydrogen chloride (Cl) | chlorination of a saturated carbon | -1.145 | -1.126 |
| N=CCCC(=O)O + methane (C) → C=N + CCCC(=O)O | exchange of groups with methane | 0.406 | 0.326 |
| N=CCCC(=O)O + chlorine (ClCl) → N=CCC(Cl)C(=O)O + hydrogen chloride (Cl) | chlorination of a saturated carbon | -1.119 | -1.091 |